**Conformers of CC(=O)NC[C@H](O)CN=[N+]=[N-], calculated (isolated molecules, atoms numbered as in the SMILES, hydrogens last, ±0.4 kJ/mol)**

conformer,shape,ΔE (kJ/mol)
1,C1-C2-N4-C5 -176°; C2-N4-C5-C6 -71°; N4-C5-C6-O7 81°; C5-C6-O7-H19 -33°; C5-C6-C8-N9 -53°; hydrogen bond O7-H···O3 1.84 Å,0.0
2,C1-C2-N4-C5 174°; C2-N4-C5-C6 72°; N4-C5-C6-O7 -81°; C5-C6-O7-H19 34°; C5-C6-C8-N9 -67°; hydrogen bond O7-H···O3 1.82 Å,1.9
3,C1-C2-N4-C5 173°; C2-N4-C5-C6 72°; N4-C5-C6-O7 -81°; C5-C6-O7-H19 33°; C5-C6-C8-N9 -65°; hydrogen bond O7-H···O3 1.82 Å,2.1
4,C1-C2-N4-C5 173°; C2-N4-C5-C6 74°; N4-C5-C6-O7 -80°; C5-C6-O7-H19 31°; C5-C6-C8-N9 53°; hydrogen bond O7-H···O3 1.81 Å,2.3
5,C1-C2-N4-C5 175°; C2-N4-C5-C6 68°; N4-C5-C6-O7 -86°; C5-C6-O7-H19 42°; C5-C6-C8-N9 -177°; hydrogen bond O7-H···O3 1.83 Å,5.8